## Reaction thermochemistry, computed (gas phase, 298.15 K, ±1.5 to 3 kJ/mol)

reaction: type | reaction enthalpy (kJ/mol) | Gibbs energy of reaction (kJ/mol)
C=CCC(=NO)C(=O)O + methylamine, CN → C=CCC(=NO)C(=O)NC + water, O: condensation of the acid with methylamine | -41 | -40
C=CCC(=NO)C(=O)O + hydrogen bromide, Br → CC(Br)CC(=NO)C(=O)O: addition of hydrogen bromide to the C=C bond | -80 | -34
C=CCC(=NO)C(=O)O + water, O → O=C(O)C(CCCO)=NO: addition of water to the C=C bond | -38 | 8
C=CCC(=NO)C(=O)O + hydrogen bromide, Br → O=C(O)C(CCCBr)=NO: addition of hydrogen bromide to the C=C bond | -74 | -28
C=CCC(=NO)C(=O)O + chlorine, ClCl → C=CC(Cl)C(=NO)C(=O)O + hydrogen chloride, Cl: chlorination of a saturated carbon | -99 | -96
C=CCC(=NO)C(=O)O + hydrogen chloride, Cl → O=C(O)C(CCCCl)=NO: addition of hydrogen chloride to the C=C bond | -63 | -16
C=CCC(=NO)C(=O)O + 1,3-butadiene, C=CC=C → O=C(O)C(CC1CC=CCC1)=NO: Diels-Alder reaction with 1,3-butadiene | -171 | -108
C=CCC(=NO)C(=O)O + hydrogen, [H][H] → CCCC(=NO)C(=O)O: hydrogenation of the C=C bond | -130 | -94
CSC=C=CS(C)(=O)=O + water, O → CSC=C(O)CS(C)(=O)=O: addition of water to the C=C bond | -123 | -75
CSC=C=CS(C)(=O)=O + 1,3-butadiene, C=CC=C → CSC=C1CC=CCC1S(C)(=O)=O: Diels-Alder reaction with 1,3-butadiene | -228 | -165
CSC=C=CS(C)(=O)=O + chlorine, ClCl → CSC=C=CS(=O)(=O)CCl + hydrogen chloride, Cl: chlorination of a saturated carbon | -96 | -93
CSC=C=CS(C)(=O)=O + chlorine, ClCl → CS(=O)(=O)C=C=CSCCl + hydrogen chloride, Cl: chlorination of a saturated carbon | -104 | -100
CSC=C=CS(C)(=O)=O + 1,3-butadiene, C=CC=C → CSC1CC=CCC1=CS(C)(=O)=O: Diels-Alder reaction with 1,3-butadiene | -211 | -149
CSC=C=CS(C)(=O)=O + hydrogen bromide, Br → CSC=C(Br)CS(C)(=O)=O: addition of hydrogen bromide to the C=C bond | -120 | -75
CSC=C=CS(C)(=O)=O + hydrogen chloride, Cl → CSCC(Cl)=CS(C)(=O)=O: addition of hydrogen chloride to the C=C bond | -94 | -47
CSC=C=CS(C)(=O)=O + hydrogen chloride, Cl → CSC=CC(Cl)S(C)(=O)=O: addition of hydrogen chloride to the C=C bond | -94 | -49
CC(=O)C(O)CC#N + hydrogen, [H][H] → CC(O)C(O)CC#N: hydrogenation of the C=O bond | -66 | -28
CC(=O)C(O)CC#N + methane, C → acetonitrile, CC#N + CC(=O)C(C)O: exchange of groups with methane | 1 | -5
CC(=O)C(O)CC#N + methanol, CO → COC(C)(O)C(O)CC#N: addition of methanol to the carbonyl group | -46 | 13
CC(=O)C(O)CC#N → CC(=O)C(=O)CC#N + hydrogen, [H][H]: loss of hydrogen from the alcohol | 91 | 51
CC(=O)C(O)CC#N + chlorine, ClCl → CC(=O)C(O)C(Cl)C#N + hydrogen chloride, Cl: chlorination of a saturated carbon | -97 | -94
CC(=O)C(O)CC#N + hydroxylamine, NO → CC(=NO)C(O)CC#N + water, O: oxime formation | -43 | -38
CC(=O)C(O)CC#N + water, O → CC(O)(O)C(O)CC#N: hydration of the carbonyl group | -30 | 22
CC(=O)C(O)CC#N + chlorine, ClCl → N#CCC(O)C(=O)CCl + hydrogen chloride, Cl: chlorination of a saturated carbon | -95 | -92
CSC(C)C(=O)O + methane, C → ethane, CC + CSCC(=O)O: exchange of groups with methane | 19 | 14
CSC(C)C(=O)O → CCSC + carbon dioxide, O=C=O: loss of carbon dioxide | -27 | -72
CSC(C)C(=O)O + hydrogen peroxide, OO → CC(C(=O)O)S(C)=O + water, O: oxidation of the sulfur atom with hydrogen peroxide | -226 | -217
CSC(C)C(=O)O + methane, C → acetic acid, CC(=O)O + CCSC: exchange of groups with methane | 11 | -1
CSC(C)C(=O)O + chlorine, ClCl → CC(SCCl)C(=O)O + hydrogen chloride, Cl: chlorination of a saturated carbon | -114 | -111
CSC(C)C(=O)O + methylamine, CN → CNC(=O)C(C)SC + water, O: condensation of the acid with methylamine | -36 | -34
CSC(C)C(=O)O + methanol, CO → COC(=O)C(C)SC + water, O: esterification with methanol | -22 | -17
CSC(C)C(=O)O + chlorine, ClCl → CSC(C)(Cl)C(=O)O + hydrogen chloride, Cl: chlorination of a saturated carbon | -110 | -107
CCC=CC(=O)CC + hydroxylamine, NO → CCC=CC(CC)=NO + water, O: oxime formation | -47 | -41
CCC=CC(=O)CC + bromine, BrBr → CCC(=O)C(Br)C(Br)CC: addition of bromine to the C=C bond | -111 | -61
CCC=CC(=O)CC + water, O → CCCC(O)C(=O)CC: addition of water to the C=C bond | -41 | 6
CCC=CC(=O)CC + methylamine, CN → CCC=CC(CC)=NC + water, O: imine formation with methylamine | 1 | 6
CCC=CC(=O)CC + methanol, CO → CCC=CC(O)(CC)OC: addition of methanol to the carbonyl group | -26 | 28
CCC=CC(=O)CC + methane, C → propane, CCC + CCC=CC=O: exchange of groups with methane | 34 | 28
CCC=CC(=O)CC + 1,3-butadiene, C=CC=C → CCC(=O)C1CC=CCC1CC: Diels-Alder reaction with 1,3-butadiene | -156 | -93
CCC=CC(=O)CC + water, O → CCC(=O)CC(O)CC: addition of water to the C=C bond | -49 | -1
CCNC(=O)C(N)Cl + chlorine, ClCl → NC(Cl)C(=O)NCCCl + hydrogen chloride, Cl: chlorination of a saturated carbon | -122 | -118
CCNC(=O)C(N)Cl + methane, C → ethane, CC + CNC(=O)C(N)Cl: exchange of groups with methane | 18 | 13
CCNC(=O)C(N)Cl + chlorine, ClCl → CC(Cl)NC(=O)C(N)Cl + hydrogen chloride, Cl: chlorination of a saturated carbon | -131 | -126
CCNC(=O)C(N)Cl + water, O → ethylamine, CCN + NC(Cl)C(=O)O: hydrolysis of the C(=O)-N bond | 37 | 33
CCNC(=O)C(N)Cl + water, O → CCNC(=O)C(N)O + hydrogen chloride, Cl: exchange of chlorine for hydroxyl | -6 | -1
CCNC(=O)C(N)Cl + methane, C → CCNC(C)=O + NCCl: exchange of groups with methane | 13 | 1
CN(C)c1cc(N)on1 + chlorine, ClCl → CN(CCl)c1cc(N)on1 + hydrogen chloride, Cl: chlorination of a saturated carbon | -136 | -134
CN(C)c1cc(N)on1 + nitric acid, O[N+](=O)[O-] → CN(C)c1noc(N)c1[N+](=O)[O-] + water, O: nitration of the aromatic ring with nitric acid | -129 | -119
CN(C)c1cc(N)on1 + chlorine, ClCl → CN(C)c1noc(N)c1Cl + hydrogen chloride, Cl: chlorination of the aromatic ring | -105 | -102
C=CCC1OCOO1 + hydrogen bromide, Br → BrCCCC1OCOO1: addition of hydrogen bromide to the C=C bond | -72 | -26
C=CCC1OCOO1 + hydrogen, [H][H] → CCCC1OCOO1: hydrogenation of the C=C bond | -128 | -92
C=CCC1OCOO1 + chlorine, ClCl → C=CCC1(Cl)OCOO1 + hydrogen chloride, Cl: chlorination of a saturated carbon | -136 | -133
C=CCC1OCOO1 + methane, C → ethylene, C=C + CCC1OCOO1: exchange of groups with methane | 19 | 16
C=CCC1OCOO1 + hydrogen bromide, Br → CC(Br)CC1OCOO1: addition of hydrogen bromide to the C=C bond | -83 | -36
C=CCC1OCOO1 + chlorine, ClCl → C=CCC1OOC(Cl)O1 + hydrogen chloride, Cl: chlorination of a saturated carbon | -138 | -135
C=CCC1OCOO1 + 1,3-butadiene, C=CC=C → C1=CCC(CC2OCOO2)CC1: Diels-Alder reaction with 1,3-butadiene | -166 | -103
C=CCC1OCOO1 + water, O → CC(O)CC1OCOO1: addition of water to the C=C bond | -58 | -9
OB(O)N1CCCCC1 + chlorine, ClCl → OB(O)N1CCC(Cl)CC1 + hydrogen chloride, Cl: chlorination of a saturated carbon | -137 | -133
OB(O)N1CCCCC1 + chlorine, ClCl → OB(O)N1CCCC(Cl)C1 + hydrogen chloride, Cl: chlorination of a saturated carbon | -133 | -129
O=C(O)CC(O)C=CO + water, O → O=C(O)CC(O)CC(O)O: addition of water to the C=C bond | -66 | -18
O=C(O)CC(O)C=CO + hydrogen chloride, Cl → O=C(O)CC(O)CC(O)Cl: addition of hydrogen chloride to the C=C bond | -54 | -10
O=C(O)CC(O)C=CO + hydrogen bromide, Br → O=C(O)CC(O)C(Br)CO: addition of hydrogen bromide to the C=C bond | -43 | 2
O=C(O)CC(O)C=CO + hydrogen chloride, Cl → O=C(O)CC(O)C(Cl)CO: addition of hydrogen chloride to the C=C bond | -32 | 10
O=C(O)CC(O)C=CO + methane, C → acetic acid, CC(=O)O + CC(O)C=CO: exchange of groups with methane | 20 | 8
O=C(O)CC(O)C=CO + chlorine, ClCl → O=C(O)CC(O)(Cl)C=CO + hydrogen chloride, Cl: chlorination of a saturated carbon | -125 | -123
O=C(O)CC(O)C=CO → CC(O)C=CO + carbon dioxide, O=C=O: loss of carbon dioxide | -18 | -64
O=C(O)CC(O)C=CO + hydrogen, [H][H] → O=C(O)CC(O)CCO: hydrogenation of the C=C bond | -99 | -62
NCC#[N+][O-] + methane, C → CC#[N+][O-] + methylamine, CN: exchange of groups with methane | 13 | 8
NCC#[N+][O-] + chlorine, ClCl → NC(Cl)C#[N+][O-] + hydrogen chloride, Cl: chlorination of a saturated carbon | -106 | -104
NCC#[N+][O-] + methane, C → C#[N+][O-] + ethylamine, CCN: exchange of groups with methane | 25 | 18
BrC1CS1 + hydrogen peroxide, OO → O=S1CC1Br + water, O: oxidation of the sulfur atom with hydrogen peroxide | -203 | -199
BrC1CS1 + hydrogen chloride, Cl → ClC1CS1 + hydrogen bromide, Br: exchange of bromine for chlorine | 7 | 7
BrC1CS1 + chlorine, ClCl → ClC1(Br)CS1 + hydrogen chloride, Cl: chlorination of a saturated carbon | -100 | -97
BrC1CS1 + chlorine, ClCl → ClC1SC1Br + hydrogen chloride, Cl: chlorination of a saturated carbon | -112 | -110
BrC1CS1 → C1=CS1 + hydrogen bromide, Br: loss of hydrogen bromide | 191 | 146
BrC1CS1 + ammonia, N → NC1CS1 + hydrogen bromide, Br: exchange of bromine for amino | -8 | -5